**Calculated geometry (isolated molecules, Å, at the energy minimum)**

C=CCCC(=O)N(C)CS, C7H13NOS:

23
C7H13NOS
S 3.32 -0.12 -1.21
H -2.92 -0.41 0.85
H -3.90 -1.43 -1.08
C -1.91 -0.79 0.71
N 1.44 0.96 0.47
C -0.96 0.39 0.53
H 1.21 2.24 -1.18
H 0.16 2.59 0.21
C 0.50 -0.03 0.61
C -2.95 -1.93 -1.26
H -2.90 -2.61 -2.10
H -0.97 -2.24 -0.66
H -1.63 -1.34 1.61
H 2.97 -0.26 1.15
O 0.82 -1.19 0.83
H -1.14 0.87 -0.43
H 2.63 -1.26 -1.10
H -1.15 1.14 1.30
H 3.46 1.37 0.62
C 2.81 0.52 0.41
C 1.15 2.26 -0.09
C -1.90 -1.72 -0.47
H 1.88 2.97 0.28

Rotational constants (GHz): 1.877, 0.578, 0.515

C=CCCC(=O)N(C)CSC, C8H15NOS:

26
C8H15NOS
C 0.14 0.33 1.51
H 1.00 2.33 0.39
H -1.00 -0.30 -3.89
C -0.68 -0.66 2.33
H 0.96 0.73 2.12
O 0.59 -1.49 0.03
H -0.08 -1.56 2.48
C -1.97 -1.02 1.65
H -3.28 -0.22 3.10
H 2.69 2.13 -0.09
H -1.88 -1.54 0.71
H 3.05 0.32 -1.87
H -0.89 -0.23 3.30
H 1.44 2.46 -1.31
C 2.03 -0.05 -1.76
C -0.37 -0.48 -3.02
H 2.04 -1.13 -1.65
H -4.07 -1.00 1.63
H -0.48 1.18 1.24
C -3.17 -0.73 2.15
H -0.87 -0.09 -2.13
S 1.18 0.39 -3.30
H -0.20 -1.54 -2.90
C 0.73 -0.30 0.26
N 1.43 0.52 -0.58
C 1.65 1.94 -0.38

Rotational constants (GHz): 1.587, 0.495, 0.433